**Deprotonation enthalpies of NC(O)(Cc1ccccc1)C[N+](=O)[O-], calculated (gas phase, 298.15 K, machine-learned potential, ±2 kJ/mol)**

ion formed,atom,deprotonation enthalpy (kJ/mol)
NC(O)([CH-][N+](=O)[O-])Cc1ccccc1,C,1432
NC([O-])(Cc1ccccc1)C[N+](=O)[O-],O,1465
[NH-]C(O)(Cc1ccccc1)C[N+](=O)[O-],N,1533